# Computed conformers of C[S@@](=O)CC=S (isolated molecules, atoms numbered as in the SMILES, hydrogens last, machine-learned potential, ±0.1 kcal/mol)

conformer  shape                                 ΔE (kcal/mol)
1          C1-S2-C4-C5 -61°; S2-C4-C5-S6 119°    0.00
2          C1-S2-C4-C5 75°; S2-C4-C5-S6 -113°    0.96
3          C1-S2-C4-C5 -176°; S2-C4-C5-S6 -119°  1.01
4          C1-S2-C4-C5 59°; S2-C4-C5-S6 84°      1.37
5          C1-S2-C4-C5 -178°; S2-C4-C5-S6 118°   2.08